Bonds broken and formed (calculated, gas phase, 298.15 K, bond dissociation enthalpies in kcal/mol, ±0.5 kcal/mol):

O=C(O)c1c[nH]c(CO)n1 + ammonia (N) -> Nc1nc(C(=O)O)c[nH]1 + methanol (CO): ΔH 7.2 kcal/mol
  broken: C-C in O=C(O)c1c[nH]c(CO)n1 107.6, N-H in ammonia (N) 107.2
  formed: C-N in Nc1nc(C(=O)O)c[nH]1 111.6, C-H in methanol (CO) 96.0

Nc1nc(O)ns1 + hydrogen sulfide (S) -> NS + Oc1ncsn1: ΔH 21.2 kcal/mol
  broken: N-C in Nc1nc(O)ns1 110.0, S-H in hydrogen sulfide (S) 90.9
  formed: N-S in NS 66.6, C-H in Oc1ncsn1 113.1

O=C(O)CNC(=O)CC(=O)O + methane (C) -> acetic acid (CC(=O)O) + CNC(=O)CC(=O)O: ΔH 2.3 kcal/mol
  broken: C-C in O=C(O)CNC(=O)CC(=O)O 86.1, C-H in methane (C) 104.7
  formed: C-C in acetic acid (CC(=O)O) 93.8, C-H in CNC(=O)CC(=O)O 94.7

Nc1ccc2cc(C=O)oc2c1 + hydrogen chloride (Cl) -> Nc1cc2oc(C=O)cc2cc1Cl + hydrogen ([H][H]): ΔH 14.7 kcal/mol
  broken: C-H in Nc1ccc2cc(C=O)oc2c1 113.9, Cl-H in hydrogen chloride (Cl) 103.0
  formed: C-Cl in Nc1cc2oc(C=O)cc2cc1Cl 98.1, H-H in hydrogen ([H][H]) 104.1